# Bonds broken and formed, computed (isolated molecules, 298.15 K, bond dissociation enthalpies in kcal/mol, from a machine-learned potential, ±0.5 kcal/mol)

Cc1ccc(C=CC2CC2)cc1 + hydrogen, [H][H] → methane, C + C(=CC1CC1)c1ccccc1
Broken: C-C in Cc1ccc(C=CC2CC2)cc1 103.5, H-H in hydrogen, [H][H] 104.1
Formed: C-H in methane, C 104.7, C-H in C(=CC1CC1)c1ccccc1 113.0
ΔH = 207.6 - 217.7 = -10.1 kcal/mol